A molecule relaxed and distorted, calculated positions (Å). Atoms in the order of the SMILES, hydrogens last

# FCNC(=S)NCl

Relaxed:
11
positions
F 0.157 -1.164 -2.128
C 0.986 -0.478 -1.262
N 0.229 0.307 -0.355
C -0.208 -0.159 0.835
S 0.168 -1.609 1.521
N -0.963 0.729 1.576
Cl -1.869 1.961 0.785
H 1.569 -1.203 -0.703
H 1.613 0.174 -1.864
H -0.160 1.175 -0.687
H -1.521 0.268 2.280

2488 meV higher:
11
positions
F 0.203 -1.015 -1.979
C 1.002 -0.520 -1.275
N 0.313 0.335 -0.263
C -0.216 -0.093 0.897
S 0.226 -1.554 1.437
N -0.978 0.805 1.564
Cl -1.870 2.044 0.623
H 1.602 -1.252 -0.741
H 1.503 0.067 -1.763
H -0.232 1.226 -0.599
H -1.490 0.196 2.203